A distorted molecule: calculated positions (Å) and forces (eV/Å, ±0.009); atoms in the order of the SMILES, hydrogens last

# C#CC[C@H]1O[C@@H]1c1ccc(C)cc1

Energy above the relaxed shape: 3.628 eV

25
positions, forces
C 0.373 3.776 -2.932 2.856 12.819 2.838
C 0.088 2.721 -3.113 -1.899 -12.871 -2.348
C 0.038 1.281 -3.400 -0.453 1.487 -5.546
C -0.432 0.506 -2.332 -0.835 -5.005 4.091
O -0.306 -1.006 -2.528 0.478 2.401 1.042
C 0.542 -0.317 -1.484 -3.687 0.785 -5.184
C 0.355 -0.630 -0.176 -1.015 0.770 6.134
C -0.899 -0.953 0.325 -3.216 -4.398 0.723
C -1.114 -1.412 1.713 2.665 2.534 -2.922
C -0.053 -1.174 2.604 -6.542 -1.762 1.357
C -0.407 -1.475 4.045 3.096 5.869 0.668
C 0.999 -0.572 2.127 5.390 1.276 1.299
C 1.305 -0.280 0.862 -2.053 -1.068 -4.602
H 0.573 4.765 -2.586 -0.018 -0.134 -0.363
H -0.711 1.205 -4.314 1.087 -0.097 1.686
H 0.979 0.850 -3.903 -1.047 0.858 1.232
H -1.384 0.676 -1.762 0.959 0.402 -0.954
H 1.470 -0.265 -1.845 3.730 0.282 -1.107
H -1.759 -1.396 -0.367 1.960 1.610 1.026
H -2.052 -1.747 2.040 -1.072 -0.535 0.209
H -1.184 -0.875 4.528 -0.635 -0.152 -0.987
H -0.559 -2.433 4.177 -0.699 -4.764 0.948
H 0.426 -1.064 4.692 -0.285 -1.154 -0.559
H 1.874 -0.460 2.737 0.057 0.378 0.990
H 2.221 0.077 0.485 1.175 0.472 0.330